A relaxed molecule: computed positions (Å); atoms in no particular order

atom x y z
C1 0.88 -1.23 1.63
O2 0.56 -1.04 -0.70
O3 -1.24 -0.29 2.32
H4 -2.79 1.23 -0.56
H5 -1.72 -0.17 -1.12
H6 0.98 2.04 -1.98
H7 -1.05 -1.90 1.03
H8 -0.92 2.72 -0.50
C9 -0.57 -1.48 1.91
C10 -0.76 1.69 -0.82
H11 -1.21 0.32 1.57
H12 1.58 -1.21 2.45
H13 2.40 -0.77 0.21
C14 1.36 -0.99 0.41
C15 0.65 1.35 -1.19
H16 1.93 -0.18 -1.98
C17 -1.81 0.87 -0.84
H18 -0.69 -2.18 2.73
H19 0.26 -0.29 -2.54
C20 0.88 -0.06 -1.68
H21 1.30 1.56 -0.34

Bonds of each atom but hydrogen, with their lengths:
C1: C9 1.50, H12 1.08, C14 1.33
O2: C14 1.37, C20 1.42
O3: C9 1.43, H11 0.97
C9: C1 1.50, O3 1.43, H7 1.09, H18 1.08
C10: H8 1.09, C15 1.50, C17 1.33
C14: C1 1.33, O2 1.37, H13 1.08
C15: H6 1.10, C10 1.50, C20 1.51, H21 1.09
C17: H4 1.08, H5 1.08, C10 1.33
C20: O2 1.42, C15 1.51, H16 1.10, H19 1.08

Double bonds: C1=C14, C10=C17

C14=C1 Z: O2 and C9 on the same side

SMILES: C=CCCO/C=C\CO

Atoms in the order of the SMILES: C17, C10, C15, C20, O2, C14, C1, C9, O3